Conformers, calculated (gas phase, atoms numbered as in the SMILES, hydrogens last, ±0.1 kcal/mol)

**C1C[C@@H]2CNCN[C@@H]2N1**

conformer	shape	ΔE (kcal/mol)
1	C2 on C3 axial; N9 on C8 equatorial	0.00
2	C2 on C3 equatorial; N9 on C8 axial	0.38
3	differs in other angles	2.76
4	differs in other angles	4.46
5	differs in other angles	5.00

**C1C[C@@H]2CNCN[C@H]2N1**

conformer	shape	ΔE (kcal/mol)
1	C2 on C3 equatorial; N9 on C8 equatorial	0.00
2	C2 on C3 equatorial; N9 on C8 equatorial	0.77
3	C2 on C3 equatorial; N9 on C8 equatorial	3.22
4	differs in other angles	5.12
5	differs in other angles	6.22

**C1C[C@@H]2CNCO[C@@]23S[C@H]3C1**

conformer	shape	ΔE (kcal/mol)
1	differs in other angles	0.00
2	differs in other angles	3.34
3	differs in other angles	4.53
4	differs in other angles	5.34
5	differs in other angles	7.59

**C1C[C@@H]2CNCO[C@]23S[C@@H]3C1**

conformer	shape	ΔE (kcal/mol)
1	differs in other angles	0.00
2	differs in other angles	4.54
3	differs in other angles	6.46

**C1C[C@@H]2CNCO[C@H]2C1**

conformer	shape	ΔE (kcal/mol)
1	C2 on C3 equatorial; C9 on C8 equatorial	0.00
2	C2 on C3 equatorial; C9 on C8 equatorial	3.46

**C1C[C@@H]2CNCO[C@@H]2C[C@@H]2CCO[C@H]2C1**

conformer	shape	ΔE (kcal/mol)
1	C2 on C3 equatorial; C9 on C8 axial	0.00
2	differs in other angles	1.86
3	C2 on C3 equatorial; C9 on C8 axial	3.45
4	differs in other angles	4.34
5	differs in other angles	4.64